# Calculated conformers (gas phase, atoms numbered as in the SMILES, hydrogens last, ±0.1 kcal/mol)

## CO[C@@]12CCC[C@@H]1[C@H](CCC[C@]1(C(=O)S(C)(=O)=O)CCSC1)ON2

| conformer | shape | ΔE (kcal/mol) |
| --- | --- | --- |
| 1 | C1-O2-C3-C4 67°; C7-C8-C9-C10 69°; C8-C9-C10-C11 177°; C9-C10-C11-C12 173°; C10-C11-C12-C13 -63° | 0.00 |
| 2 | C1-O2-C3-C4 -179°; C7-C8-C9-C10 61°; C8-C9-C10-C11 -178°; C9-C10-C11-C12 176°; C10-C11-C12-C13 -45° | 0.63 |
| 3 | C1-O2-C3-C4 -179°; C7-C8-C9-C10 177°; C8-C9-C10-C11 180°; C9-C10-C11-C12 169°; C10-C11-C12-C13 -63° | 0.69 |

## CO[C@@]12CCC[C@@H]1[C@@H](/N=N/c1nc(CN)cnc1P(C)C)OCS2

| conformer | shape | ΔE (kcal/mol) |
| --- | --- | --- |
| 1 | C1-O2-C3-C4 59°; C7-C8-N9-N10 -112°; N9-N10-C11-N12 -44°; N12-C13-C14-N15 56°; C13-C14-N15-H38 -54° | 0.00 |
| 2 | C1-O2-C3-C4 59°; C7-C8-N9-N10 -123°; N9-N10-C11-N12 -46°; N12-C13-C14-N15 -50°; C13-C14-N15-H38 54° | 0.14 |
| 3 | C1-O2-C3-C4 59°; C7-C8-N9-N10 -111°; N9-N10-C11-N12 37°; N12-C13-C14-N15 51°; C13-C14-N15-H38 -54° | 0.15 |
| 4 | C1-O2-C3-C4 -169°; C7-C8-N9-N10 -102°; N9-N10-C11-N12 -32°; N12-C13-C14-N15 -43°; C13-C14-N15-H38 52° | 1.54 |
| 5 | C1-O2-C3-C4 59°; C7-C8-N9-N10 123°; N9-N10-C11-N12 -105°; N12-C13-C14-N15 104°; C13-C14-N15-H38 179° | 2.66 |

## CO[C@@]12CCC[C@@H]1[C@H](/N=N/c1nc(CN)cnc1P(C)C)OCS2

| conformer | shape | ΔE (kcal/mol) |
| --- | --- | --- |
| 1 | C1-O2-C3-C4 57°; C7-C8-N9-N10 -113°; N9-N10-C11-N12 40°; N12-C13-C14-N15 -154°; C13-C14-N15-H38 -169°; O2 on C3 axial; C4 on C3 equatorial; C6 on C7 axial; N9 on C8 equatorial | 0.00 |
| 2 | C1-O2-C3-C4 57°; C7-C8-N9-N10 -114°; N9-N10-C11-N12 39°; N12-C13-C14-N15 164°; C13-C14-N15-H38 -74°; O2 on C3 axial; C4 on C3 equatorial; C6 on C7 axial; N9 on C8 equatorial | 0.01 |
| 3 | C1-O2-C3-C4 57°; C7-C8-N9-N10 -119°; N9-N10-C11-N12 -36°; N12-C13-C14-N15 -161°; C13-C14-N15-H38 -169°; O2 on C3 axial; C4 on C3 equatorial; C6 on C7 axial; N9 on C8 equatorial | 0.28 |
| 4 | C1-O2-C3-C4 57°; C7-C8-N9-N10 73°; N9-N10-C11-N12 -65°; N12-C13-C14-N15 54°; C13-C14-N15-H38 62°; O2 on C3 axial; C4 on C3 equatorial; C6 on C7 axial; N9 on C8 equatorial | 0.50 |
| 5 | C1-O2-C3-C4 57°; C7-C8-N9-N10 -118°; N9-N10-C11-N12 -45°; N12-C13-C14-N15 -49°; C13-C14-N15-H38 53°; O2 on C3 axial; C4 on C3 equatorial; C6 on C7 axial; N9 on C8 equatorial | 2.45 |